## Geometry and vibrations (calculated, gas phase, Å, at the energy minimum)

### O=C[C@H]1CCN[C@H]1Cc1ncc[nH]1, C9H13N3O

Frequencies (harmonic, cm-1): 54, 63, 70, 102, 110, 200, 226, 260, 296, 302, 357, 498, 581, 625, 664, 690, 735, 738, 751, 760, 827, 852, 866, 871, 913, 934, 946, 989, 993, 999, 1032, 1068, 1082, 1101, 1127, 1131, 1140, 1176, 1191, 1225, 1254, 1274, 1295, 1312, 1321, 1336, 1365, 1383, 1403, 1414, 1421, 1471, 1482, 1490, 1498, 1516, 1519, 1592, 1761, 2942, 3014, 3033, 3062, 3076, 3086, 3105, 3121, 3139, 3259, 3286, 3461, 3563
Zero-point energy: 579 kJ/mol
Entropy at 298.15 K (vibrations below 60 cm^-1 counted as 60): 449.8 J/(mol K)
Rotational constants (GHz): 1.880, 0.454, 0.406

26
O=C[C@H]1CCN[C@H]1Cc1ncc[nH]1
C 1.0063 1.0790 3.4396
H 1.4816 0.0841 1.5789
H -1.7626 1.2835 0.1971
C -0.0875 1.8613 3.6830
H -0.3599 2.3523 4.6000
C -0.1803 -1.9105 -2.1028
C 1.0678 -1.8660 -1.1851
H -2.0899 -0.9174 -1.5932
C -0.8372 0.4766 -2.5975
H 0.0975 -1.8354 -3.1513
C -0.2491 1.2498 1.6403
C -0.6959 1.0650 0.2286
N 1.0112 -0.6017 -0.4385
H 1.8252 0.7672 4.0605
C -0.4210 -0.3375 -0.2912
N -0.8707 1.9620 2.5541
H -0.1984 1.7963 -0.4173
H -1.6617 1.2091 -2.6359
H 1.3892 0.1262 -1.0400
O 0.1771 0.6720 -3.2291
N 0.8922 0.6959 2.1257
C -1.0254 -0.6997 -1.6804
H 1.0442 -2.6886 -0.4712
H -0.8141 -1.0639 0.4262
H 2.0006 -1.9263 -1.7392
H -0.7393 -2.8333 -1.9612

### CSC1(N(CO)S(=O)(=O)c2ccccc2)CCCCC1, C14H21NO3S2

Frequencies (harmonic, cm-1): 37, 44, 60, 68, 89, 105, 119, 155, 164, 167, 179, 199, 236, 242, 271, 285, 299, 318, 331, 374, 378, 387, 406, 409, 414, 471, 498, 510, 521, 566, 570, 606, 622, 670, 707, 726, 742, 767, 787, 796, 834, 872, 876, 911, 925, 951, 958, 962, 974, 988, 1005, 1015, 1018, 1042, 1046, 1062, 1068, 1079, 1101, 1106, 1117, 1120, 1134, 1165, 1175, 1176, 1186, 1202, 1256, 1290, 1312, 1314, 1323, 1327, 1352, 1356, 1361, 1372, 1379, 1393, 1396, 1402, 1426, 1431, 1473, 1479, 1480, 1487, 1489, 1493, 1501, 1511, 1519, 1525, 1631, 1637, 3015, 3036, 3042, 3043, 3047, 3048, 3079, 3086, 3090, 3096, 3102, 3134, 3140, 3149, 3178, 3184, 3191, 3200, 3209, 3217, 3796
Zero-point energy: 899 kJ/mol
Entropy at 298.15 K (vibrations below 60 cm^-1 counted as 60): 597.2 J/(mol K)
Rotational constants (GHz): 0.412, 0.264, 0.224

41
CSC1(N(CO)S(=O)(=O)c2ccccc2)CCCCC1
H 0.8326 -0.6625 -3.5431
C -0.4278 -0.4959 2.6840
H -0.6009 4.9475 -0.0723
C -0.1936 -1.2406 0.2678
H 1.8387 4.9394 -0.4714
C 1.8710 2.9305 -1.2255
H 2.7793 -1.6126 2.0503
H 2.9377 2.9272 -1.3986
C 1.3221 -1.3382 0.5053
O 1.2068 -1.2587 -2.8866
C -0.7878 -0.2062 1.2300
H -0.6796 -2.0717 -2.8722
H -0.8787 -1.4410 2.9923
C -2.6509 -2.5832 0.3540
C 0.1156 -1.7949 -2.1858
H -1.9464 2.9177 -0.5906
S -0.8963 -2.9088 0.5925
H -1.8652 -0.1442 1.1040
C -0.2499 1.8166 -1.2887
C 1.2508 4.0626 -0.7033
C 1.0806 -0.5623 2.8820
H 1.5919 0.9088 -1.9196
C -0.1211 4.0683 -0.4775
H -0.8601 0.2879 3.3072
H 1.5169 0.4161 2.6565
O -1.1830 0.2762 -3.1457
N -0.4303 -0.8985 -1.1586
H 1.3183 -0.7865 3.9223
H -0.3815 0.7737 0.9665
H -3.1288 -3.5515 0.2275
H -3.0839 -2.0805 1.2154
C -0.8814 2.9404 -0.7682
C 1.6922 -1.6091 1.9605
C 1.1224 1.7994 -1.5238
H -2.8080 -1.9832 -0.5399
H 1.7572 -2.0982 -0.1440
H 0.4556 -2.6814 -1.6647
H 1.7439 -0.3778 0.1967
S -1.2297 0.4086 -1.7175
H 1.3440 -2.6012 2.2532
O -2.4928 0.5678 -1.0705

### O=C(Nc1cnn[nH]1)[C@H]1CCCCC[C@H]1CCO, C12H20N4O2

Frequencies (harmonic, cm-1): 34, 50, 67, 84, 100, 118, 125, 171, 185, 194, 208, 232, 254, 283, 312, 338, 352, 365, 375, 398, 463, 492, 525, 530, 650, 693, 704, 726, 736, 750, 770, 802, 806, 811, 820, 872, 895, 908, 945, 957, 978, 992, 998, 1027, 1047, 1054, 1072, 1083, 1093, 1103, 1112, 1130, 1148, 1164, 1183, 1201, 1225, 1239, 1244, 1248, 1264, 1287, 1304, 1312, 1328, 1338, 1348, 1354, 1364, 1375, 1386, 1392, 1398, 1403, 1416, 1426, 1456, 1467, 1482, 1483, 1494, 1498, 1510, 1516, 1526, 1578, 1665, 1724, 2997, 3016, 3017, 3019, 3027, 3034, 3042, 3044, 3061, 3063, 3070, 3070, 3077, 3080, 3093, 3101, 3278, 3500, 3626, 3859
Zero-point energy: 865 kJ/mol
Entropy at 298.15 K (vibrations below 60 cm^-1 counted as 60): 548.6 J/(mol K)
Rotational constants (GHz): 0.656, 0.272, 0.222

38
O=C(Nc1cnn[nH]1)[C@H]1CCCCC[C@H]1CCO
C -3.2624 0.5056 -0.3525
H 0.8866 -1.6290 2.0104
H 3.6414 0.5720 0.3911
H 2.2670 1.4779 -1.2629
C -0.8805 0.9058 -0.0910
O -0.8603 -1.6489 -2.4749
H 2.6275 2.9541 0.6741
H 2.3951 0.0647 3.0955
N -5.0081 1.2904 0.7697
H -1.7491 -0.3325 -1.4697
H -0.0961 -3.4820 -1.9099
H 1.3329 2.1729 1.5518
N -3.6678 1.3167 0.6422
C 3.1059 0.9505 1.2663
H 0.3571 0.0277 1.9090
H -4.5668 -0.7377 -1.6490
H 3.8638 1.4188 1.8961
H 1.1191 -2.2457 -2.2777
C 2.4917 -0.2158 2.0448
H 0.6682 -2.8898 0.1802
C 1.4605 1.6803 -0.5518
H -0.8216 -1.9905 0.0490
N -1.9404 0.3243 -0.7229
C 0.1464 -2.4229 -1.8094
C 1.1174 -0.6663 1.5495
N -5.4636 0.4717 -0.1324
C 2.1026 2.0052 0.7986
H 0.9414 2.5686 -0.9168
C 0.4792 0.5034 -0.6374
H 2.0084 -0.9505 -0.3891
C 1.0034 -0.7970 0.0221
H 3.1834 -1.0613 2.0162
H -0.8945 -1.9080 -3.3968
C -4.4242 -0.0362 -0.8483
C 0.1982 -2.0521 -0.3393
H 0.3370 0.2906 -1.6988
O -1.0325 1.6892 0.8378
H -3.0665 1.8760 1.2259